## Effects of one substituent (calculated, isolated molecules, 298.15 K, ±0.5 kcal/mol)

### Bond dissociation enthalpy

substituent	molecule	product	bond dissociation enthalpy (kcal/mol)
vinyl	C=CC(N)C(=O)OCBr	C=CC(N)[C]=O + [O]CBr	94.8
formyl	NC(C=O)C(=O)OCBr	NC([C]=O)C=O + [O]CBr	95.5
methoxycarbonyl	COC(=O)C(N)C(=O)OCBr	COC(=O)C(N)[C]=O + [O]CBr	95.6
fluoro	NC(F)C(=O)OCBr	NC(F)[C]=O + [O]CBr	96.1
chloro	NC(Cl)C(=O)OCBr	NC(Cl)[C]=O + [O]CBr	97.1

### Deprotonation enthalpy

substituent	molecule	product	deprotonation enthalpy (kcal/mol)
methylsulfonyl	CS(=O)(=O)N1CCC(Cc2ccccc2)CC1=O	CS(=O)(=O)N1CCC(Cc2ccccc2)[CH-]C1=O	353.8
formyl	O=CN1CCC(Cc2ccccc2)CC1=O	O=CN1CCC(Cc2ccccc2)[CH-]C1=O	353.8
fluoro	O=C1CC(Cc2ccccc2)CCN1F	O=C1[CH-]C(Cc2ccccc2)CCN1F	362.0
hydroxymethyl	O=C1CC(Cc2ccccc2)CCN1CO	O=C1[CH-]C(Cc2ccccc2)CCN1CO	364.8
methoxy	CON1CCC(Cc2ccccc2)CC1=O	CON1CCC(Cc2ccccc2)[CH-]C1=O	366.9